A relaxed molecule: computed positions (Å); atoms in the order of the SMILES, hydrogens last

atom x y z
O1 0.97 -0.05 -0.93
C2 0.09 -0.22 -0.14
C3 0.03 -1.28 0.92
C4 0.84 -2.50 0.54
F5 0.20 -3.15 -0.51
O6 -1.02 0.58 -0.09
C7 -0.98 1.68 -0.92
N8 -0.13 2.78 -0.30
O9 0.47 2.55 0.72
O10 -0.14 3.83 -0.92
H11 0.44 -0.83 1.83
H12 -1.00 -1.55 1.12
H13 0.91 -3.19 1.37
H14 1.83 -2.22 0.20
H15 -0.52 1.48 -1.88
H16 -1.98 2.09 -1.01

Bonds of each atom but hydrogen, with their lengths:
O1: C2 1.19
C2: O1 1.19, C3 1.50, O6 1.37
C3: C2 1.50, C4 1.51, H11 1.09, H12 1.08
C4: C3 1.51, F5 1.39, H13 1.08, H14 1.08
F5: C4 1.39
O6: C2 1.37, C7 1.38
C7: O6 1.38, N8 1.52, H15 1.08, H16 1.08
N8: C7 1.52, O9 1.21, O10 1.22
O9: N8 1.21
O10: N8 1.22

Double bonds: O1=C2, N8=O9

SMILES: O=C(CCF)OC[N+](=O)[O-]